# Calculated tautomeric equilibria (isolated molecules, 298.15 K, ±0.9 kcal/mol)

| tautomer A | tautomer B | ΔH (A to B) (kcal/mol) | ΔG (A to B) (kcal/mol) |
| --- | --- | --- | --- |
| CCOC1C=C(Sc2cnnc(C=O)c2CC)NC1=O | CCOc1cc(Sc2cnnc(C=O)c2CC)[nH]c1O | 2.8 | 2.8 |
| CCOC1=C(O)N=C(Sc2cnnc(C=O)c2CC)C1 | CCOc1cc(Sc2cnnc(C=O)c2CC)[nH]c1O | -9.5 | -9.6 |
| CCOC1C=C(Sc2cnnc(C=O)c2CC)N=C1O | CCOc1cc(Sc2cnnc(C=O)c2CC)[nH]c1O | -10.9 | -11.2 |
| CCOC1CC(Sc2cnnc(C=O)c2CC)=NC1=O | CCOc1cc(Sc2cnnc(C=O)c2CC)[nH]c1O | 4.0 | 3.6 |